Conformers of CS[C@@H](CN)Cc1ccc(F)cc1, calculated (isolated molecules, atoms numbered as in the SMILES, hydrogens last, ±0.1 kcal/mol)

| conformer | shape | relative energy (kcal/mol) |
| --- | --- | --- |
| 1 | C1-S2-C3-C4 142°; S2-C3-C4-N5 -68°; C3-C4-N5-H20 -180°; S2-C3-C6-C7 62°; C3-C6-C7-C8 79° | 0.00 |
| 2 | C1-S2-C3-C4 144°; S2-C3-C4-N5 -65°; C3-C4-N5-H20 54°; S2-C3-C6-C7 61°; C3-C6-C7-C8 79° | 0.17 |
| 3 | C1-S2-C3-C4 166°; S2-C3-C4-N5 69°; C3-C4-N5-H20 -64°; S2-C3-C6-C7 176°; C3-C6-C7-C8 95° | 0.57 |
| 4 | C1-S2-C3-C4 -68°; S2-C3-C4-N5 -58°; C3-C4-N5-H20 49°; S2-C3-C6-C7 166°; C3-C6-C7-C8 -73° | 0.84 |
| 5 | C1-S2-C3-C4 -63°; S2-C3-C4-N5 -56°; C3-C4-N5-H20 50°; S2-C3-C6-C7 62°; C3-C6-C7-C8 77° | 1.20 |